# Bonds broken and formed, calculated (gas phase, 298.15 K, bond dissociation enthalpies in kcal/mol, machine-learned potential, ±0.5 kcal/mol)

C#Cc1ncc(Br)cn1 + [H][H] (hydrogen) -> Brc1cncnc1 + C#C (acetylene); broken C-C in C#Cc1ncc(Br)cn1 133.6, H-H in [H][H] (hydrogen) 104.1; formed C-H in Brc1cncnc1 109.8, C-H in C#C (acetylene) 133.2; ΔH 237.7 - 243.0 = -5.3 kcal/mol

C#Cc1ncc(C(F)(F)F)cn1 + Br (hydrogen bromide) -> C#CBr (bromoacetylene) + FC(F)(F)c1cncnc1; broken C-C in C#Cc1ncc(C(F)(F)F)cn1 133.4, Br-H in Br (hydrogen bromide) 87.2; formed C-Br in C#CBr (bromoacetylene) 95.3, C-H in FC(F)(F)c1cncnc1 109.6; ΔH 220.6 - 204.9 = 15.7 kcal/mol